# Conformers of CC(C)CO[SiH2]CO (computed, gas phase, atoms numbered as in the SMILES, hydrogens last, from a machine-learned potential, ±0.1 kcal/mol)

conformer	shape	ΔE (kcal/mol)
1	C1-C2-C4-O5 61°; C2-C4-O5-Si6 -178°; C4-O5-Si6-C7 -176°; O5-Si6-C7-O8 49°; Si6-C7-O8-H22 -47°	0.00
2	C1-C2-C4-O5 176°; C2-C4-O5-Si6 -114°; C4-O5-Si6-C7 66°; O5-Si6-C7-O8 -62°; Si6-C7-O8-H22 -177°	0.20
3	C1-C2-C4-O5 62°; C2-C4-O5-Si6 -170°; C4-O5-Si6-C7 -69°; O5-Si6-C7-O8 64°; Si6-C7-O8-H22 177°	0.28
4	C1-C2-C4-O5 -177°; C2-C4-O5-Si6 169°; C4-O5-Si6-C7 70°; O5-Si6-C7-O8 -63°; Si6-C7-O8-H22 -178°	0.28
5	C1-C2-C4-O5 -62°; C2-C4-O5-Si6 179°; C4-O5-Si6-C7 175°; O5-Si6-C7-O8 -49°; Si6-C7-O8-H22 46°	0.28